Effects of one substituent, computed (isolated molecules, 298.15 K, machine-learned potential, ±0.5 kcal/mol):

Deprotonation enthalpy:

substituent,molecule,product,deprotonation enthalpy (kcal/mol)
4-pyridyl,NC(O)(CCCl)c1ccncc1,NC([O-])(CCCl)c1ccncc1,349.8
difluoromethyl,NC(O)(CCCl)C(F)F,NC([O-])(CCCl)C(F)F,351.5
dimethylphosphino,CP(C)C(N)(O)CCCl,CP(C)C(N)([O-])CCCl,352.8
4-methoxyphenyl,COc1ccc(C(N)(O)CCCl)cc1,COc1ccc(C(N)([O-])CCCl)cc1,355.7
2-oxopropyl,CC(=O)CC(N)(O)CCCl,CC(=O)CC(N)([O-])CCCl,356.1
H,NC(O)CCCl,NC([O-])CCCl,362.3

Proton affinity:

substituent,molecule,product,proton affinity (kcal/mol)
bromo,C=CC(Br)OC(C)=N,C=CC(Br)[OH+]C(C)=N,180.0
difluoromethyl,C=CC(OC(C)=N)C(F)F,C=CC([OH+]C(C)=N)C(F)F,182.7
4-cyanophenyl,C=CC(OC(C)=N)c1ccc(C#N)cc1,C=CC([OH+]C(C)=N)c1ccc(C#N)cc1,185.5
4-(trifluoromethyl)phenyl,C=CC(OC(C)=N)c1ccc(C(F)(F)F)cc1,C=CC([OH+]C(C)=N)c1ccc(C(F)(F)F)cc1,187.9
carboxy,C=CC(OC(C)=N)C(=O)O,C=CC([OH+]C(C)=N)C(=O)O,188.2
ethyl,C=CC(CC)OC(C)=N,C=CC(CC)[OH+]C(C)=N,191.5
vinyl,C=CC(C=C)OC(C)=N,C=CC(C=C)[OH+]C(C)=N,191.6
isopropenyl,C=CC(OC(C)=N)C(=C)C,C=CC([OH+]C(C)=N)C(=C)C,192.1
hydroxymethyl,C=CC(CO)OC(C)=N,C=CC(CO)[OH+]C(C)=N,193.7
allyl,C=CCC(C=C)OC(C)=N,C=CCC(C=C)[OH+]C(C)=N,193.8
trimethylsilyl,C=CC(OC(C)=N)[Si](C)(C)C,C=CC([OH+]C(C)=N)[Si](C)(C)C,194.9
dihydroxyboryl,C=CC(OC(C)=N)B(O)O,C=CC([OH+]C(C)=N)B(O)O,195.0